Conformers of C=C[C@@H](N/C=C\Br)c1ccc(Cl)cc1 (computed, gas phase, atoms numbered as in the SMILES, hydrogens last, machine-learned potential, ±0.1 kcal/mol)

| conformer | shape | energy above the lowest (kcal/mol) |
| --- | --- | --- |
| 1 | C1-C2-C3-N4 -124°; C2-C3-N4-C5 -172°; C3-N4-C5-C6 -148°; C2-C3-C8-C9 -96° | 0.00 |
| 2 | C1-C2-C3-N4 121°; C2-C3-N4-C5 -176°; C3-N4-C5-C6 154°; C2-C3-C8-C9 94° | 0.20 |
| 3 | C1-C2-C3-N4 122°; C2-C3-N4-C5 -62°; C3-N4-C5-C6 -151°; C2-C3-C8-C9 100° | 0.32 |
| 4 | C1-C2-C3-N4 -2°; C2-C3-N4-C5 74°; C3-N4-C5-C6 -151°; C2-C3-C8-C9 -20° | 0.77 |
| 5 | C1-C2-C3-N4 119°; C2-C3-N4-C5 66°; C3-N4-C5-C6 -150°; C2-C3-C8-C9 -165° | 1.14 |